# Electron affinities of radicals (computed, gas phase, 298.15 K, machine-learned potential, ±0.5 kcal/mol)

radical: anion; electron affinity (kcal/mol)
C=Cc1cnc([O])cn1: C=Cc1cnc([O-])cn1; 68.7
[CH2]C(=O)Nc1ccc(Cl)o1: [CH2-]C(=O)Nc1ccc(Cl)o1; 47.8
CC(=O)[N]c1ccc(Cl)o1: CC(=O)[N-]c1ccc(Cl)o1; 59.4
C[Si](C)(CCN)C1=NN=C[N]1: C[Si](C)(CCN)c1nnc[n-]1; 84.3
C=C[CH]C(=O)OCCc1ccccc1: C=C[CH-]C(=O)OCCc1ccccc1; 43.4
[O]Cc1c[nH]c(C=O)n1: O=Cc1nc(C[O-])c[nH]1; 52.8
O=CC1=NC(CO)=C[N]1: O=Cc1nc(CO)c[n-]1; 79.9
[O]c1ccc2nc(C3CC3)[nH]c2c1: [O-]c1ccc2nc(C3CC3)[nH]c2c1; 47.1
Oc1ccc2c(c1)[N]C(C1CC1)=N2: Oc1ccc2nc(C3CC3)[n-]c2c1; 65.1
COC(=O)c1ccccc1C[O]: COC(=O)c1ccccc1C[O-]; 50.3